Conformers (computed, isolated molecules, atoms numbered as in the SMILES, hydrogens last, ±0.004 eV)

c1cc(/N=N/[C@H]2CC[C@@H]3CCC[C@@]32CCc2ncon2)ncn1:

conformer: shape, energy above the lowest (eV)
1: C2-C3-N4-N5 23°; N4-N5-C6-C7 111°; C12-C13-C14-C15 -54°; C13-C14-C15-C16 -73°; C14-C15-C16-N17 -70°, 0.000
2: C2-C3-N4-N5 -36°; N4-N5-C6-C7 133°; C12-C13-C14-C15 180°; C13-C14-C15-C16 177°; C14-C15-C16-N17 -66°, 0.012
3: C2-C3-N4-N5 -53°; N4-N5-C6-C7 121°; C12-C13-C14-C15 -64°; C13-C14-C15-C16 -170°; C14-C15-C16-N17 -158°, 0.060

CN(C)[C@H]1CC[C@@H](CO)C1:

1: C1-N2-C4-C5 -177°; C6-C7-C8-O9 -178°; C7-C8-O9-H25 -64°, 0.000
2: C1-N2-C4-C5 62°; C6-C7-C8-O9 -179°; C7-C8-O9-H25 179°, 0.002
3: C1-N2-C4-C5 61°; C6-C7-C8-O9 -64°; C7-C8-O9-H25 178°, 0.008
4: C1-N2-C4-C5 -69°; C6-C7-C8-O9 -178°; C7-C8-O9-H25 -59°, 0.082
5: C1-N2-C4-C5 -71°; C6-C7-C8-O9 -64°; C7-C8-O9-H25 60°, 0.087